## Reaction energies, computed (isolated molecules, 298.15 K, from a machine-learned potential, ±0.6 kcal/mol)

{"reaction": "CC1CC(Cl)CC1F + hydrogen chloride (Cl) ⇌ CC1CCCC1F + chlorine (ClCl)", "type": "reverse of the chlorination of a saturated carbon", "reaction_enthalpy_kcal_per_mol": 30.6}
{"reaction": "ClC12OCNC1CCS2 + hydrogen chloride (Cl) ⇌ C1NC2CCSC2O1 + chlorine (ClCl)", "type": "reverse of the chlorination of a saturated carbon", "reaction_enthalpy_kcal_per_mol": 32.7}